**Computed bond dissociation enthalpies (gas phase, 298.15 K, some bonds left out, ±0.02 eV)**

CC(=O)NCC(CC=O)N(C)C:

{"bond": "C-C", "radicals_formed": "[CH3] + CN(C)C(CC=O)CN[C]=O", "bond_dissociation_enthalpy_ev": 3.822}
{"bond": "C-N", "radicals_formed": "C[C]=O + CN(C)C(C[NH])CC=O", "bond_dissociation_enthalpy_ev": 4.203}
{"bond": "C-N", "radicals_formed": "CC([NH])=O + [CH2]C(CC=O)N(C)C", "bond_dissociation_enthalpy_ev": 4.204}
{"bond": "C-C", "radicals_formed": "[CH2]NC(C)=O + CN(C)[CH]CC=O", "bond_dissociation_enthalpy_ev": 3.220}
{"bond": "C-C", "radicals_formed": "CC(=O)NC[CH]N(C)C + [CH2]C=O", "bond_dissociation_enthalpy_ev": 3.228}
{"bond": "C-C", "radicals_formed": "[CH2]C(CNC(C)=O)N(C)C + [CH]=O", "bond_dissociation_enthalpy_ev": 3.601}
{"bond": "C-N", "radicals_formed": "CC(=O)NC[CH]CC=O + C[N]C", "bond_dissociation_enthalpy_ev": 3.350}
{"bond": "C-H", "radicals_formed": "[CH2]C(=O)NCC(CC=O)N(C)C + [H]", "bond_dissociation_enthalpy_ev": 4.266}
{"bond": "N-H", "radicals_formed": "CC(=O)[N]CC(CC=O)N(C)C + [H]", "bond_dissociation_enthalpy_ev": 4.660}
{"bond": "C-H", "radicals_formed": "CC(=O)N[CH]C(CC=O)N(C)C + [H]", "bond_dissociation_enthalpy_ev": 3.983}
{"bond": "C-H", "radicals_formed": "CC(=O)NC[C](CC=O)N(C)C + [H]", "bond_dissociation_enthalpy_ev": 3.997}
{"bond": "C-H", "radicals_formed": "CC(=O)NCC([CH]C=O)N(C)C + [H]", "bond_dissociation_enthalpy_ev": 3.933}
{"bond": "C-H", "radicals_formed": "CC(=O)NCC(C[C]=O)N(C)C + [H]", "bond_dissociation_enthalpy_ev": 3.872}
{"bond": "C-H", "radicals_formed": "[CH2]N(C)C(CC=O)CNC(C)=O + [H]", "bond_dissociation_enthalpy_ev": 4.026}

CS(=O)(=O)OCC(=O)O:

{"bond": "C-S", "radicals_formed": "[CH3] + O=C(O)CO[S](=O)=O", "bond_dissociation_enthalpy_ev": 3.428}
{"bond": "O-S", "radicals_formed": "C[S](=O)=O + [O]CC(=O)O", "bond_dissociation_enthalpy_ev": 3.564}
{"bond": "C-O", "radicals_formed": "CS([O])(=O)=O + [CH2]C(=O)O", "bond_dissociation_enthalpy_ev": 3.527}
{"bond": "C-C", "radicals_formed": "[CH2]OS(C)(=O)=O + O=[C]O", "bond_dissociation_enthalpy_ev": 3.932}
{"bond": "C-O", "radicals_formed": "CS(=O)(=O)OC[C]=O + [OH]", "bond_dissociation_enthalpy_ev": 4.759}
{"bond": "C-H", "radicals_formed": "[CH2]S(=O)(=O)OCC(=O)O + [H]", "bond_dissociation_enthalpy_ev": 4.543}
{"bond": "C-H", "radicals_formed": "CS(=O)(=O)O[CH]C(=O)O + [H]", "bond_dissociation_enthalpy_ev": 4.130}
{"bond": "O-H", "radicals_formed": "CS(=O)(=O)OCC([O])=O + [H]", "bond_dissociation_enthalpy_ev": 4.880}